**Bond strengths (computed, isolated molecules, 298.15 K, ±2 kJ/mol)**

C=CC(NC(C)=O)OC(=O)COC(F)(F)F

bond,radicals formed,bond dissociation enthalpy (kJ/mol)
C-F,C=CC(NC(C)=O)OC(=O)CO[C](F)F + [F] (fluorine atom),535
C-H,[CH]=CC(NC(C)=O)OC(=O)COC(F)(F)F + [H] (hydrogen atom),466
C-H,C=[C]C(NC(C)=O)OC(=O)COC(F)(F)F + [H] (hydrogen atom),461
N-H,C=CC([N]C(C)=O)OC(=O)COC(F)(F)F + [H] (hydrogen atom),458
C-O,C=CC(NC(C)=O)OC(=O)C[O] + F[C](F)F,436
C-O,C=CC([O])NC(C)=O + O=[C]COC(F)(F)F,418
C-H,[CH2]C(=O)NC(C=C)OC(=O)COC(F)(F)F + [H] (hydrogen atom),412
C-C,[CH]=C (vinyl radical) + CC(=O)N[CH]OC(=O)COC(F)(F)F,411
C-N,C=CC([NH])OC(=O)COC(F)(F)F + C[C]=O (acetyl radical),407
C-H,C=CC(NC(C)=O)OC(=O)[CH]OC(F)(F)F + [H] (hydrogen atom),389
C-O,[CH2]C(=O)OC(C=C)NC(C)=O + [O]C(F)(F)F,377
C-C,C=CC(N[C]=O)OC(=O)COC(F)(F)F + [CH3] (methyl radical),375
C-C,C=CC(NC(C)=O)O[C]=O + [CH2]OC(F)(F)F,372
C-H,C=C[C](NC(C)=O)OC(=O)COC(F)(F)F + [H] (hydrogen atom),360
C-N,C=C[CH]OC(=O)COC(F)(F)F + CC([NH])=O,347
C-O,C=C[CH]NC(C)=O + [O]C(=O)COC(F)(F)F,310

C#Cc1cccc(CN)c1

bond,radicals formed,bond dissociation enthalpy (kJ/mol)
C-C,[C]#C + NCc1c[c]ccc1,585
C-H,[C]#Cc1cccc(CN)c1 + [H] (hydrogen atom),545
C-H,C#Cc1[c]ccc(CN)c1 + [H] (hydrogen atom),477
C-H,C#Cc1[c]c(CN)ccc1 + [H] (hydrogen atom),476
C-H,C#Cc1cc[c]c(CN)c1 + [H] (hydrogen atom),472
C-H,C#Cc1c[c]cc(CN)c1 + [H] (hydrogen atom),471
N-H,C#Cc1cccc(C[NH])c1 + [H] (hydrogen atom),419
C-C,C#Cc1c[c]ccc1 + [CH2]N,399
C-H,C#Cc1cccc([CH]N)c1 + [H] (hydrogen atom),335
C-N,C#Cc1cccc([CH2])c1 + [NH2] (amino radical),307

ON=Cc1cnncn1

bond,radicals formed,bond dissociation enthalpy (kJ/mol)
C-H,ON=Cc1cnn[c]n1 + [H] (hydrogen atom),461
C-H,ON=Cc1[c]nncn1 + [H] (hydrogen atom),458
C-H,ON=[C]c1cnncn1 + [H] (hydrogen atom),447
C-C,[CH]=NO + [c]1cnncn1,442
O-H,[O]N=Cc1cnncn1 + [H] (hydrogen atom),351
N-O,[OH] (hydroxyl radical) + [N]=Cc1cnncn1,270

C=CC(C)=C=O

bond,radicals formed,bond dissociation enthalpy (kJ/mol)
C-H,[CH]=CC(C)=C=O + [H] (hydrogen atom),469
C-H,C=[C]C(C)=C=O + [H] (hydrogen atom),443
C-C,[CH]=C (vinyl radical) + C[C]=C=O,437
C-H,[CH2]C(=C=O)C=C + [H] (hydrogen atom),387
C-C,C=C[C]=C=O + [CH3] (methyl radical),360

Oc1cccnn1

bond,radicals formed,bond dissociation enthalpy (kJ/mol)
C-O,[OH] (hydroxyl radical) + [c]1cccnn1,484
C-H,Oc1[c]ccnn1 + [H] (hydrogen atom),473
C-H,Oc1c[c]cnn1 + [H] (hydrogen atom),469
C-H,Oc1cc[c]nn1 + [H] (hydrogen atom),460
O-H,[O]c1cccnn1 + [H] (hydrogen atom),419

CC(=O)Nc1ccnc(C2CC2)c1

bond,radicals formed,bond dissociation enthalpy (kJ/mol)
C-H,CC(=O)Nc1[c]cnc(C2CC2)c1 + [H] (hydrogen atom),477
C-H,CC(=O)Nc1[c]c(C2CC2)ncc1 + [H] (hydrogen atom),474
C-C,CC(=O)Nc1c[c]ncc1 + [CH]1CC1,465
C-N,CC([NH])=O + [c]1ccnc(C2CC2)c1,461
C-H,CC(=O)Nc1ccnc(C2[CH]C2)c1 + [H] (hydrogen atom),456
C-H,CC(=O)Nc1c[c]nc(C2CC2)c1 + [H] (hydrogen atom),448
C-H,CC(=O)Nc1ccnc([C]2CC2)c1 + [H] (hydrogen atom),426
N-H,CC(=O)[N]c1ccnc(C2CC2)c1 + [H] (hydrogen atom),420
C-H,[CH2]C(=O)Nc1ccnc(C2CC2)c1 + [H] (hydrogen atom),410
C-C,[CH3] (methyl radical) + O=[C]Nc1ccnc(C2CC2)c1,369
C-N,C[C]=O (acetyl radical) + [NH]c1ccnc(C2CC2)c1,363

CC#Cc1ccc(OC)cc1

bond,radicals formed,bond dissociation enthalpy (kJ/mol)
C-C,[C]#CC + COc1cc[c]cc1,588
C-C,[CH3] (methyl radical) + [C]#Cc1ccc(OC)cc1,506
C-H,CC#Cc1[c]cc(OC)cc1 + [H] (hydrogen atom),475
C-H,CC#Cc1c[c]c(OC)cc1 + [H] (hydrogen atom),471
C-O,CC#Cc1cc[c]cc1 + C[O] (methoxy radical),427
C-H,[CH2]Oc1ccc(C#CC)cc1 + [H] (hydrogen atom),408
C-H,[CH2]C#Cc1ccc(OC)cc1 + [H] (hydrogen atom),368
C-O,CC#Cc1ccc([O])cc1 + [CH3] (methyl radical),261